Conformers, calculated (gas phase, atoms numbered as in the SMILES, hydrogens last, machine-learned potential, ±0.1 kcal/mol):

C#C[C@H]1CNC[C@@H]([C@@H](N)C#C)C1:

| conformer | shape | relative energy (kcal/mol) |
| --- | --- | --- |
| 1 | C6-C7-C8-N9 -179°; C7-C8-N9-H22 -176°; C2 on C3 equatorial; C8 on C7 equatorial | 0.00 |
| 2 | C6-C7-C8-N9 64°; C7-C8-N9-H22 -172°; C2 on C3 equatorial; C8 on C7 equatorial | 0.38 |
| 3 | C6-C7-C8-N9 -65°; C7-C8-N9-H22 73°; C2 on C3 equatorial; C8 on C7 equatorial | 0.56 |
| 4 | C6-C7-C8-N9 -63°; C7-C8-N9-H22 172°; C2 on C3 equatorial; C8 on C7 equatorial | 1.50 |
| 5 | C6-C7-C8-N9 177°; C7-C8-N9-H22 -57°; C2 on C3 equatorial; C8 on C7 equatorial | 2.11 |

C#C[C@H]1CNC[C@H]2CCC[C@]21C(N)=O:

| conformer | shape | relative energy (kcal/mol) |
| --- | --- | --- |
| 1 | C10-C11-C12-N13 56°; C11-C12-N13-H29 170°; C2 on C3 equatorial; C8 on C7 equatorial; C10 on C11 axial; C12 on C11 equatorial | 0.00 |
| 2 | C10-C11-C12-N13 7°; C11-C12-N13-H29 172°; C2 on C3 equatorial; C8 on C7 equatorial; C10 on C11 axial; C12 on C11 equatorial | 0.74 |
| 3 | C10-C11-C12-N13 -179°; C11-C12-N13-H29 176°; C2 on C3 equatorial; C8 on C7 equatorial; C10 on C11 axial; C12 on C11 equatorial | 1.14 |
| 4 | C10-C11-C12-N13 57°; C11-C12-N13-H29 -171°; C2 on C3 axial; C8 on C7 axial; C10 on C11 equatorial; C12 on C11 axial | 1.95 |
| 5 | C10-C11-C12-N13 -73°; C11-C12-N13-H29 170°; C2 on C3 axial; C8 on C7 axial; C10 on C11 equatorial; C12 on C11 axial | 2.04 |